**Calculated electron affinities of radicals (isolated molecules, 298.15 K, ±0.4 kcal/mol)**

radical	anion	electron affinity (kcal/mol)
CS(=O)[CH]O[SiH3]	CS(=O)[CH-]O[SiH3]	36.8
[CH2]S(=O)(=O)[SiH2]OC	[CH2-]S(=O)(=O)[SiH2]OC	58.6
CO[SiH2][S]	CO[SiH2][S-]	71.1